## Calculated conformers (isolated molecules, atoms numbered as in the SMILES, hydrogens last, ±0.1 kcal/mol)

### NC(=O)[C@@H]1CC[C@@H]1NO

conformer: shape, ΔE (kcal/mol)
- 1: H10-N1-C2-O3 163°; N1-C2-C4-C5 -136°; C6-C7-N8-O9 -166°; C7-N8-O9-H19 -126°, 0.00
- 2: H10-N1-C2-O3 -171°; N1-C2-C4-C5 -41°; C6-C7-N8-O9 169°; C7-N8-O9-H19 79°; hydrogen bond O9-H···O3 1.85 Å, 1.09
- 3: H10-N1-C2-O3 -170°; N1-C2-C4-C5 -37°; C6-C7-N8-O9 82°; C7-N8-O9-H19 -128°; hydrogen bond N8-H···O3 2.28 Å, 1.56
- 4: H10-N1-C2-O3 14°; N1-C2-C4-C5 63°; C6-C7-N8-O9 174°; C7-N8-O9-H19 99°, 1.87
- 5: H10-N1-C2-O3 -175°; N1-C2-C4-C5 -122°; C6-C7-N8-O9 -49°; C7-N8-O9-H19 -69°; hydrogen bond O9-H···O3 1.80 Å, 2.18

### NC(=O)[C@@H]1CC[C@@]2(C(F)(F)F)CCN(C=O)C[C@@]12/C(Br)=N\O

- 1: H23-N1-C2-O3 -8°; N1-C2-C4-C5 -173°; C6-C7-C8-F9 179°; C13-N14-C15-O16 170°; C17-C18-C19-Br20 164°; hydrogen bond N1-H···O16 1.96 Å, 0.00
- 2: H23-N1-C2-O3 -172°; N1-C2-C4-C5 -33°; C6-C7-C8-F9 63°; C13-N14-C15-O16 -3°; C17-C18-C19-Br20 -29°, 0.21
- 3: H23-N1-C2-O3 -165°; N1-C2-C4-C5 -22°; C6-C7-C8-F9 63°; C13-N14-C15-O16 -3°; C17-C18-C19-Br20 144°, 3.54
- 4: H23-N1-C2-O3 -165°; N1-C2-C4-C5 -162°; C6-C7-C8-F9 -52°; C13-N14-C15-O16 161°; C17-C18-C19-Br20 -10°; hydrogen bond N1-H···O16 2.11 Å, 3.60